# Effects of one substituent, calculated (gas phase, 298.15 K, from a machine-learned potential, ±0.6 kcal/mol)

## Bond dissociation enthalpy

substituent: molecule, product, bond dissociation enthalpy (kcal/mol)
- H: COCC(C)=O, C[O] + [CH2]C(C)=O, 78.5
- methoxy: COCOCC(C)=O, COC[O] + [CH2]C(C)=O, 77.8
- hydroxy: CC(=O)COCO, [CH2]C(C)=O + [O]CO, 78.1
- trifluoromethyl: CC(=O)COCC(F)(F)F, [CH2]C(C)=O + [O]CC(F)(F)F, 78.9
- acetyl: CC(=O)COCC(C)=O, [CH2]C(C)=O + CC(=O)C[O], 77.4
- vinyl: C=CCOCC(C)=O, C=CC[O] + [CH2]C(C)=O, 78.9
- aminomethyl: CC(=O)COCCN, [CH2]C(C)=O + NCC[O], 78.7
- methylsulfonyl: CC(=O)COCS(C)(=O)=O, [CH2]C(C)=O + CS(=O)(=O)C[O], 82.1
- bromo: CC(=O)COCBr, [CH2]C(C)=O + [O]CBr, 78.5
- 4-pyridyl: CC(=O)COCc1ccncc1, [CH2]C(C)=O + [O]Cc1ccncc1, 78.5
- benzyl: CC(=O)COCCc1ccccc1, [CH2]C(C)=O + [O]CCc1ccccc1, 79.5
- carbamoyl: CC(=O)COCC(N)=O, [CH2]C(C)=O + NC(=O)C[O], 78.1
- cyano: CC(=O)COCC#N, [CH2]C(C)=O + N#CC[O], 80.9
- dimethylamino: CC(=O)COCN(C)C, [CH2]C(C)=O + CN(C)C[O], 78.1
- propynyl: CC#CCOCC(C)=O, CC#CC[O] + [CH2]C(C)=O, 79.6
- isopropyl: CC(=O)COCC(C)C, [CH2]C(C)=O + CC(C)C[O], 78.6
- acetamido: CC(=O)COCNC(C)=O, [CH2]C(C)=O + CC(=O)NC[O], 80.1
- amino: CC(=O)COCN, [CH2]C(C)=O + NC[O], 78.0
- ethyl: CCCOCC(C)=O, CCC[O] + [CH2]C(C)=O, 78.7
- acetoxy: CC(=O)COCOC(C)=O, [CH2]C(C)=O + CC(=O)OC[O], 77.9

- nitro: COc1cccc(C(=O)OC[N+](=O)[O-])c1, COc1cc[c]c(C(=O)OC[N+](=O)[O-])c1 + [H], 114.8
- phenyl: COc1cccc(C(=O)OCc2ccccc2)c1, COc1cc[c]c(C(=O)OCc2ccccc2)c1 + [H], 114.6
- trifluoromethyl: COc1cccc(C(=O)OCC(F)(F)F)c1, COc1cc[c]c(C(=O)OCC(F)(F)F)c1 + [H], 115.0
- methyl: CCOC(=O)c1cccc(OC)c1, CCOC(=O)c1[c]ccc(OC)c1 + [H], 114.6
- carbamoyl: COc1cccc(C(=O)OCC(N)=O)c1, COc1cc[c]c(C(=O)OCC(N)=O)c1 + [H], 113.7
- amino: COc1cccc(C(=O)OCN)c1, COc1cc[c]c(C(=O)OCN)c1 + [H], 114.6
- fluoro: COc1cccc(C(=O)OCF)c1, COc1cc[c]c(C(=O)OCF)c1 + [H], 114.7
- aminomethyl: COc1cccc(C(=O)OCCN)c1, COc1cc[c]c(C(=O)OCCN)c1 + [H], 114.4
- bromo: COc1cccc(C(=O)OCBr)c1, COc1cc[c]c(C(=O)OCBr)c1 + [H], 114.8
- vinyl: C=CCOC(=O)c1cccc(OC)c1, C=CCOC(=O)c1[c]ccc(OC)c1 + [H], 114.5
- chloro: COc1cccc(C(=O)OCCl)c1, COc1cc[c]c(C(=O)OCCl)c1 + [H], 114.7
- methoxy: COCOC(=O)c1cccc(OC)c1, COCOC(=O)c1[c]ccc(OC)c1 + [H], 114.4
- formyl: COc1cccc(C(=O)OCC=O)c1, COc1cc[c]c(C(=O)OCC=O)c1 + [H], 114.7
- methylsulfonyl: COc1cccc(C(=O)OCS(C)(=O)=O)c1, COc1cc[c]c(C(=O)OCS(C)(=O)=O)c1 + [H], 115.2
- hydroxy: COc1cccc(C(=O)OCO)c1, COc1cc[c]c(C(=O)OCO)c1 + [H], 114.8
- carboxy: COc1cccc(C(=O)OCC(=O)O)c1, COc1cc[c]c(C(=O)OCC(=O)O)c1 + [H], 114.7
- mercapto: COc1cccc(C(=O)OCS)c1, COc1cc[c]c(C(=O)OCS)c1 + [H], 114.7
- dimethylamino: COc1cccc(C(=O)OCN(C)C)c1, COc1cc[c]c(C(=O)OCN(C)C)c1 + [H], 114.6
- methoxycarbonyl: COC(=O)COC(=O)c1cccc(OC)c1, COC(=O)COC(=O)c1[c]ccc(OC)c1 + [H], 114.9
- acetamido: COc1cccc(C(=O)OCNC(C)=O)c1, COc1cc[c]c(C(=O)OCNC(C)=O)c1 + [H], 115.0

## Proton affinity

substituent: molecule, product, proton affinity (kcal/mol)
- benzyl: O=C(NCCc1ccccc1)OCF, [OH+]=C(NCCc1ccccc1)OCF, 207.0
- vinyl: C=CCNC(=O)OCF, C=CCNC(=[OH+])OCF, 202.4
- methylsulfonyl: CS(=O)(=O)CNC(=O)OCF, CS(=O)(=O)CNC(=[OH+])OCF, 201.4
- methoxy: COCNC(=O)OCF, COCNC(=[OH+])OCF, 198.5
- ethyl: CCCNC(=O)OCF, CCCNC(=[OH+])OCF, 203.5
- isopropyl: CC(C)CNC(=O)OCF, CC(C)CNC(=[OH+])OCF, 203.9
- carboxy: O=C(O)CNC(=O)OCF, O=C(O)CNC(=[OH+])OCF, 199.4
- hydroxymethyl: O=C(NCCO)OCF, OCCNC(=[OH+])OCF, 212.0
- amino: NCNC(=O)OCF, NCNC(=[OH+])OCF, 202.5
- formyl: O=CCNC(=O)OCF, O=CCNC(=[OH+])OCF, 202.9
- ethynyl: C#CCNC(=O)OCF, C#CCNC(=[OH+])OCF, 201.7
- mercapto: O=C(NCS)OCF, [OH+]=C(NCS)OCF, 200.1
- trifluoromethyl: O=C(NCC(F)(F)F)OCF, [OH+]=C(NCC(F)(F)F)OCF, 193.5
- fluoro: O=C(NCF)OCF, [OH+]=C(NCF)OCF, 192.2
- cyclopropyl: O=C(NCC1CC1)OCF, [OH+]=C(NCC1CC1)OCF, 206.3
- bromo: O=C(NCBr)OCF, [OH+]=C(NCBr)OCF, 193.7
- hydroxy: O=C(NCO)OCF, OCNC(=[OH+])OCF, 196.7
- acetoxy: CC(=O)OCNC(=O)OCF, CC(=O)OCNC(=[OH+])OCF, 208.4
- H: CNC(=O)OCF, CNC(=[OH+])OCF, 201.2
- methoxycarbonyl: COC(=O)CNC(=O)OCF, COC(=O)CNC(=[OH+])OCF, 208.3